# Heats of reaction, computed (isolated molecules, 298.15 K, ±1.1 kcal/mol)

| reaction | ΔH (kcal/mol) |
| --- | --- |
| O=S(=O)(Nc1cnnc(C(F)(F)F)c1)c1cc2ccccc2nn1 + methane (C) ⇌ Cc1cc(NS(=O)(=O)c2cc3ccccc3nn2)cnn1 + fluoroform (FC(F)F) | -0.1 |
| O=S(=O)(Nc1cnnc(C(F)(F)F)c1)c1cc2ccccc2nn1 + chlorine (ClCl) ⇌ O=S(=O)(Nc1cnnc(C(F)(F)F)c1)c1nnc2ccccc2c1Cl + hydrogen chloride (Cl) | -24.1 |
| O=S(=O)(Nc1cnoc1)c1ccc2scnc2c1 + nitric acid (O[N+](=O)[O-]) ⇌ O=[N+]([O-])c1nocc1NS(=O)(=O)c1ccc2scnc2c1 + water (O) | -23.3 |
| O=S(=O)(Nc1cnoc1)c1ccc2scnc2c1 + chlorine (ClCl) ⇌ O=S(=O)(Nc1cnoc1)c1cc2ncsc2cc1Cl + hydrogen chloride (Cl) | -25.8 |